Bonds broken and formed, calculated (gas phase, 298.15 K, bond dissociation enthalpies in kJ/mol, machine-learned potential, ±2 kJ/mol)

C#Cc1ccc2ccc(C=O)cc2n1 + BrBr (bromine) → O=Cc1ccc2ccc(Br)nc2c1 + C#CBr (bromoacetylene)
Broken: C-C in C#Cc1ccc2ccc(C=O)cc2n1 554, Br-Br in BrBr (bromine) 192
Formed: C-Br in O=Cc1ccc2ccc(Br)nc2c1 323, C-Br in C#CBr (bromoacetylene) 399
ΔH = 746 - 722 = 24 kJ/mol

O=C(O)C=CCF + OO (hydrogen peroxide) → O=C(O)O + OC=CCF
Broken: C-C in O=C(O)C=CCF 442, O-O in OO (hydrogen peroxide) 210
Formed: C-O in O=C(O)O 465, C-O in OC=CCF 463
ΔH = 652 - 928 = -276 kJ/mol

COP(=O)(OC)OCc1cccs1 + Cl (hydrogen chloride) → COP(=O)(OC)OC(Cl)c1cccs1 + [H][H] (hydrogen)
Broken: C-H in COP(=O)(OC)OCc1cccs1 360, Cl-H in Cl (hydrogen chloride) 431
Formed: C-Cl in COP(=O)(OC)OC(Cl)c1cccs1 289, H-H in [H][H] (hydrogen) 435
ΔH = 791 - 724 = 67 kJ/mol